# Reaction thermochemistry (calculated, gas phase, 298.15 K, ±0.7 kcal/mol)

reaction	ΔH (kcal/mol)
CCC1CC(N(C)C)C(=O)O1 + ClCl -> CC(Cl)C1CC(N(C)C)C(=O)O1 + Cl	-30.5
CCC1CC(N(C)C)C(=O)O1 + C -> CC + CC1CC(N(C)C)C(=O)O1	2.8
CCC1CC(N(C)C)C(=O)O1 + ClCl -> CCC1CC(N(C)CCl)C(=O)O1 + Cl	-34.4
CCC1CC(N(C)C)OC1=O + ClCl -> CCC1C(=O)OC(N(C)C)C1Cl + Cl	-28.3
CCC1CC(N(C)C)OC1=O + ClCl -> CC(Cl)C1CC(N(C)C)OC1=O + Cl	-31.3
CCC1CC(N(C)C)OC1=O + C -> CC + CC1CC(N(C)C)OC1=O	2.6